## Computed electron affinities of radicals (gas phase, 298.15 K, machine-learned potential, ±0.6 kcal/mol)

{"radical": "[CH2]C(=O)Nc1cocc1OC(C)=O", "anion": "[CH2-]C(=O)Nc1cocc1OC(C)=O", "electron_affinity_kcal_per_mol": 43.9}
{"radical": "CC(=O)O[CH]C(=O)Nc1cccc(C(C)=O)c1", "anion": "CC(=O)O[CH-]C(=O)Nc1cccc(C(C)=O)c1", "electron_affinity_kcal_per_mol": 48.8}
{"radical": "CC(C)(C)C(CB(O)O)=N[O]", "anion": "CC(C)(C)C(CB(O)O)=N[O-]", "electron_affinity_kcal_per_mol": 49.7}
{"radical": "[CH2]C(=O)NCC(SC)C(=O)NCO", "anion": "[CH2-]C(=O)NCC(SC)C(=O)NCO", "electron_affinity_kcal_per_mol": 50.2}
{"radical": "[CH2]C(=O)OC(C)(C)C[N+](=O)[O-]", "anion": "[CH2-]C(=O)OC(C)(C)C[N+](=O)[O-]", "electron_affinity_kcal_per_mol": 51.7}
{"radical": "CS[C](CNC(C)=O)C(=O)NCO", "anion": "CS[C-](CNC(C)=O)C(=O)NCO", "electron_affinity_kcal_per_mol": 52.4}
{"radical": "[CH2]C(=O)c1cccc(NC(=O)COC(C)=O)c1", "anion": "[CH2-]C(=O)c1cccc(NC(=O)COC(C)=O)c1", "electron_affinity_kcal_per_mol": 53.1}
{"radical": "[CH2]C(=O)Oc1cocc1NC(C)=O", "anion": "[CH2-]C(=O)Oc1cocc1NC(C)=O", "electron_affinity_kcal_per_mol": 61.7}
{"radical": "CSC(CNC(C)=O)C(=O)NC[O]", "anion": "CSC(CNC(C)=O)C(=O)NC[O-]", "electron_affinity_kcal_per_mol": 63.3}
{"radical": "[CH2]C(=O)OCC(=O)Nc1cccc(C(C)=O)c1", "anion": "[CH2-]C(=O)OCC(=O)Nc1cccc(C(C)=O)c1", "electron_affinity_kcal_per_mol": 64.1}
{"radical": "CC(=O)[N]c1cocc1OC(C)=O", "anion": "CC(=O)[N-]c1cocc1OC(C)=O", "electron_affinity_kcal_per_mol": 65.9}
{"radical": "CSC1=N[N]C=N1", "anion": "CSc1nc[n-]n1", "electron_affinity_kcal_per_mol": 71.3}
{"radical": "CC(=O)OCC(=O)[N]c1cccc(C(C)=O)c1", "anion": "CC(=O)OCC(=O)[N-]c1cccc(C(C)=O)c1", "electron_affinity_kcal_per_mol": 74.6}
{"radical": "CSC(C[N]C(C)=O)C(=O)NCO", "anion": "CSC(C[N-]C(C)=O)C(=O)NCO", "electron_affinity_kcal_per_mol": 79.9}
{"radical": "CSC(CNC(C)=O)C(=O)[N]CO", "anion": "CSC(CNC(C)=O)C(=O)[N-]CO", "electron_affinity_kcal_per_mol": 83.3}
{"radical": "CC(C)(C)C(CB([O])O)=NO", "anion": "CC(C)(C)C(CB([O-])O)=NO", "electron_affinity_kcal_per_mol": 87.5}
{"radical": "CC(C)(CO)C([O])=O", "anion": "CC(C)(CO)C(=O)[O-]", "electron_affinity_kcal_per_mol": 89.6}
{"radical": "[O]C(=O)c1ccncc1Cl", "anion": "O=C([O-])c1ccncc1Cl", "electron_affinity_kcal_per_mol": 92.4}